Bond lengths and angles (computed, isolated molecules, atoms numbered as in the SMILES, hydrogens last)

O=C(O)c1ccc2ccc(C3CC3)nc2c1:

bond,length (Å)
O1=C2,1.206
C2-O3,1.348
C2-C4,1.483
C4:C5,1.416
C5:C6,1.368
C6:C7,1.416
C7:C8,1.414
C8:C9,1.366
C9:C10,1.422
C10-C11,1.479
C11-C12,1.510
C12-C13,1.491
C10:N14,1.316
N14:C15,1.362
C15:C16,1.414
C16:C4,1.375
C15:C7,1.415
C13-C11,1.511
O3-H17,0.965
C5-H18,1.080
C6-H19,1.082
C8-H20,1.082
C9-H21,1.081
C11-H22,1.080
C12-H23,1.079
C12-H24,1.079
C13-H25,1.079
C13-H26,1.079
C16-H27,1.080

angle,value (degrees)
O1-C2-O3,122.3
O1-C2-C4,124.5
O3-C2-C4,113.2
C2-C4-C5,117.5
C2-C4-C16,121.6
C5-C4-C16,120.9
C4-C5-C6,119.9
C5-C6-C7,120.5
C6-C7-C8,123.1
C6-C7-C15,119.6
C8-C7-C15,117.3
C7-C8-C9,119.2
C8-C9-C10,119.6
C9-C10-C11,119.5

CN[C@]12CCC[C@]1(S(N)(=O)=O)CC2:

bond,length (Å)
C1-N2,1.460
N2-C3,1.481
C3-C4,1.523
C4-C5,1.575
C5-C6,1.579
C6-C7,1.527
C7-S8,1.822
S8-N9,1.653
S8=O10,1.431
S8=O11,1.432
C7-C12,1.561
C12-C13,1.564
C7-C3,1.538
C13-C3,1.557
C1-H14,1.088
C1-H15,1.088
C1-H16,1.096
N2-H17,1.011
C4-H18,1.088
C4-H19,1.089
C5-H20,1.085
C5-H21,1.090
C6-H22,1.088
C6-H23,1.087
N9-H24,1.010
N9-H25,1.010
C12-H26,1.084
C12-H27,1.087
C13-H28,1.085
C13-H29,1.083

angle,value (degrees)
C1-N2-C3,112.1
N2-C3-C4,109.1
N2-C3-C7,107.8
N2-C3-C13,103.4
C4-C3-C7,102.5
C4-C3-C13,140.3
C7-C3-C13,88.2
C3-C4-C5,99.4
C4-C5-C6,108.5
C5-C6-C7,101.0
C6-C7-S8,105.3
C6-C7-C12,139.9
C6-C7-C3,102.0
S8-C7-C12,105.2

CN[C@]12CCC[C@@]1(S(N)(=O)=O)CC2:

bond,length (Å)
C1-N2,1.460
N2-C3,1.452
C3-C4,1.530
C4-C5,1.529
C5-C6,1.531
C6-C7,1.523
C7-S8,1.772
S8-N9,1.632
S8=O10,1.432
S8=O11,1.428
C7-C12,1.549
C12-C13,1.545
C7-C3,1.580
C13-C3,1.556
C1-H14,1.087
C1-H15,1.088
C1-H16,1.096
N2-H17,1.015
C4-H18,1.090
C4-H19,1.093
C5-H20,1.088
C5-H21,1.092
C6-H22,1.093
C6-H23,1.088
N9-H24,1.018
N9-H25,1.009
C12-H26,1.086
C12-H27,1.088
C13-H28,1.089
C13-H29,1.089

angle,value (degrees)
C1-N2-C3,112.4
N2-C3-C4,112.1
N2-C3-C7,117.1
N2-C3-C13,117.7
C4-C3-C7,104.2
C4-C3-C13,114.1
C7-C3-C13,89.1
C3-C4-C5,105.2
C4-C5-C6,103.4
C5-C6-C7,103.0
C6-C7-S8,114.2
C6-C7-C12,114.9
C6-C7-C3,107.0
S8-C7-C12,112.6

C=C(C)/C(O)=C\C(=O)CC(F)F:

bond,length (Å)
C1=C2,1.336
C2-C3,1.499
C2-C4,1.486
C4-O5,1.354
C4=C6,1.348
C6-C7,1.458
C7=O8,1.220
C7-C9,1.520
C9-C10,1.503
C10-F11,1.362
C10-F12,1.360
C1-H13,1.081
C1-H14,1.082
C3-H15,1.088
C3-H16,1.087
C3-H17,1.091
O5-H18,0.962
C6-H19,1.081
C9-H20,1.089
C9-H21,1.092
C10-H22,1.086

angle,value (degrees)
C1-C2-C3,123.7
C1-C2-C4,118.4
C3-C2-C4,117.7
C2-C4-O5,114.9
C2-C4-C6,127.6
O5-C4-C6,117.5
C4-C6-C7,124.0
C6-C7-O8,124.5
C6-C7-C9,115.4
O8-C7-C9,120.1
C7-C9-C10,111.9
C9-C10-F11,109.6
C9-C10-F12,109.6
F11-C10-F12,106.9

C[Si](C)(C)[C@H]1CCCCC[C@H]1OCC1CCCCC1:

bond,length (Å)
C1-Si2,1.867
Si2-C3,1.877
Si2-C4,1.874
Si2-C5,1.904
C5-C6,1.541
C6-C7,1.532
C7-C8,1.530
C8-C9,1.532
C9-C10,1.529
C10-C11,1.531
C11-O12,1.425
O12-C13,1.412
C13-C14,1.514
C14-C15,1.527
C15-C16,1.525
C16-C17,1.525
C17-C18,1.525
C18-C19,1.525
C11-C5,1.527
C19-C14,1.527
C1-H20,1.092
C1-H21,1.089
C1-H22,1.090
C3-H23,1.091
C3-H24,1.091
C3-H25,1.092
C4-H26,1.091
C4-H27,1.091
C4-H28,1.091
C5-H29,1.098
C6-H30,1.094
C6-H31,1.095
C7-H32,1.092
C7-H33,1.092
C8-H34,1.093
C8-H35,1.091
C9-H36,1.092
C9-H37,1.092
C10-H38,1.092
C10-H39,1.091
C11-H40,1.102
C13-H41,1.099
C13-H42,1.098
C14-H43,1.096
C15-H44,1.092
C15-H45,1.096
C16-H46,1.091
C16-H47,1.094
C17-H48,1.095
C17-H49,1.091
C18-H50,1.091
C18-H51,1.094
C19-H52,1.097
C19-H53,1.089

angle,value (degrees)
C1-Si2-C3,108.0
C1-Si2-C4,108.8
C1-Si2-C5,113.9
C3-Si2-C4,107.1
C3-Si2-C5,113.6
C4-Si2-C5,105.2
Si2-C5-C6,111.8
Si2-C5-C11,117.5
C6-C5-C11,112.9
C5-C6-C7,117.6
C6-C7-C8,113.5
C7-C8-C9,114.9
C8-C9-C10,115.1
C9-C10-C11,114.4

C=Cc1cc(N(C)C)c[nH]1:

bond,length (Å)
C1=C2,1.339
C2-C3,1.446
C3:C4,1.382
C4:C5,1.423
C5-N6,1.402
N6-C7,1.446
N6-C8,1.452
C5:C9,1.381
C9:N10,1.376
N10:C3,1.365
C1-H11,1.082
C1-H12,1.079
C2-H13,1.083
C4-H14,1.076
C7-H15,1.100
C7-H16,1.088
C7-H17,1.089
C8-H18,1.098
C8-H19,1.088
C8-H20,1.087
C9-H21,1.074
N10-H22,1.001

angle,value (degrees)
C1-C2-C3,126.3
C2-C3-C4,128.7
C2-C3-N10,123.9
C4-C3-N10,107.4
C3-C4-C5,107.9
C4-C5-N6,126.2
C4-C5-C9,106.8
N6-C5-C9,126.9
C5-N6-C7,113.5
C5-N6-C8,114.0
C7-N6-C8,112.2
C5-C9-N10,107.7
C9-N10-C3,110.1